**Geometry of c1ccc2cc(COC3CCCCCCC3)ccc2c1, C19H24O, calculated (gas phase, Å, at the energy minimum)**

Rotational constants (GHz): 0.788, 0.144, 0.140

44
c1ccc2cc(COC3CCCCCCC3)ccc2c1 C19H24O
H -0.2238 0.1925 0.3658
H -2.0069 -0.0018 -1.5237
H -1.5506 1.8644 1.4239
H -2.2705 1.5335 -0.1212
C -0.4461 -3.6160 -0.7471
H -2.0480 -2.1707 -0.6350
H 1.1444 4.5201 0.9981
H 2.5551 -3.0128 -2.2673
H 2.4712 -5.2988 -1.3288
H 1.2434 2.7573 -0.3172
C -1.1255 -4.6393 -0.0428
H 1.4709 -0.8318 -2.6643
H 1.9189 1.1535 -0.2330
C -0.1802 1.1882 -0.0927
C -1.0424 -2.3530 -0.9974
C 1.5498 -2.8263 -1.9124
H 1.2507 3.2261 3.4017
C 1.4668 -5.1183 -0.9684
H 0.4747 5.1494 2.4784
H -1.7423 4.2649 1.9478
C 1.1695 1.8078 0.2156
C -0.5248 -5.8520 0.1812
C 0.7849 -6.0948 -0.2876
C -1.0051 -0.0350 -1.9653
C -1.3536 3.4844 -0.0075
H -2.3339 3.7834 -0.3819
H 2.5614 2.3158 1.7243
C 0.3869 4.3295 1.7634
H 1.4814 1.0292 2.1961
H -2.1291 -4.4489 0.3149
C -0.3733 -1.3721 -1.6825
H -0.2448 2.5642 2.8236
H -1.1112 0.1105 -3.0407
C 0.6920 3.0112 2.4893
H -1.0525 -6.6270 0.7189
C 0.9467 -1.6192 -2.1391
C 1.5170 1.9968 1.6885
C -1.4000 1.9926 0.3514
H -1.1592 5.4500 0.8026
C 0.8704 -3.8581 -1.2135
O -0.2064 1.0427 -1.5182
H 1.2483 -7.0544 -0.1070
H -0.6633 3.6382 -0.8397
C -1.0109 4.4242 1.1487